Relaxed molecules, computed positions (Å). Atoms in the order of the SMILES, hydrogens last

Positions:
C1 2.499 1.290 -0.269
O2 1.556 0.326 -0.763
C3 0.314 0.484 -0.309
O4 -0.011 1.367 0.452
C5 -0.635 -0.541 -0.874
C6 -1.644 -1.018 0.168
O7 -2.413 0.016 0.693
S8 -0.705 -1.942 1.451
H9 2.573 1.217 0.812
H10 2.186 2.294 -0.541
H11 3.441 1.038 -0.740
H12 -1.188 -0.061 -1.683
H13 -0.075 -1.377 -1.287
H14 -2.337 -1.714 -0.297
H15 -1.801 0.727 0.932
H16 -1.759 -2.108 2.256

Bonds of each atom but hydrogen, with their lengths:
C1: O2 1.436, H9 1.086, H10 1.086, H11 1.083
O2: C1 1.436, C3 1.332
C3: O2 1.332, O4 1.210, C5 1.507
O4: C3 1.210
C5: C3 1.507, C6 1.527, H12 1.091, H13 1.088
C6: C5 1.527, O7 1.391, S8 1.839, H14 1.087
O7: C6 1.391, H15 0.968
S8: C6 1.839, H16 1.337

Double bond: C3=O4

SMILES: COC(=O)C[C@H](O)S

---

Positions:
C1 -2.525 0.438 -1.467
C2 -1.276 1.256 -1.171
C3 -0.062 0.405 -0.773
C4 1.200 1.220 -0.843
C5 1.939 1.570 0.213
C6 1.585 1.195 1.620
C7 0.138 0.726 1.717
C8 -0.217 -0.260 0.604
C9 0.645 -1.513 0.698
C10 0.102 -2.659 -0.110
O11 -0.989 -2.720 -0.616
O12 0.995 -3.669 -0.202
H13 -3.337 1.081 -1.802
H14 -2.329 -0.297 -2.245
H15 -2.873 -0.107 -0.590
H16 -1.475 1.986 -0.382
H17 -1.008 1.837 -2.057
H18 0.014 -0.388 -1.526
H19 1.508 1.545 -1.831
H20 2.842 2.149 0.059
H21 2.266 0.414 1.975
H22 1.746 2.049 2.281
H23 -0.052 0.270 2.691
H24 -0.520 1.594 1.641
H25 -1.255 -0.571 0.727
H26 1.669 -1.324 0.372
H27 0.712 -1.867 1.731
H28 0.560 -4.364 -0.711

Bonds of each atom but hydrogen, with their lengths:
C1: C2 1.522, H13 1.089, H14 1.088, H15 1.090
C2: C1 1.522, C3 1.535, H16 1.093, H17 1.093
C3: C2 1.535, C4 1.504, C8 1.537, H18 1.096
C4: C3 1.504, C5 1.336, H19 1.085
C5: C4 1.336, C6 1.499, H20 1.084
C6: C5 1.499, C7 1.524, H21 1.095, H22 1.092
C7: C6 1.524, C8 1.529, H23 1.092, H24 1.092
C8: C3 1.537, C7 1.529, C9 1.524, H25 1.091
C9: C8 1.524, C10 1.504, H26 1.091, H27 1.094
C10: C9 1.504, O11 1.204, O12 1.351
O11: C10 1.204
O12: C10 1.351, H28 0.965

Double bonds: C4=C5, C10=O11

SMILES: CC[C@H]1C=CCC[C@@H]1CC(=O)O

---

Positions:
C1 -0.387 2.359 -0.460
C2 -0.370 1.534 -1.507
O3 0.083 0.259 -1.576
C4 0.627 -0.322 -0.389
C5 1.413 -1.532 -0.855
C6 -0.466 -0.705 0.564
C7 -0.453 -0.379 1.855
S8 -1.631 -0.812 3.075
H9 -0.052 2.084 0.525
H10 -0.772 3.355 -0.608
H11 -0.740 1.842 -2.475
H12 1.299 0.399 0.086
H13 1.888 -2.018 -0.005
H14 0.746 -2.245 -1.337
H15 2.176 -1.231 -1.569
H16 -1.270 -1.301 0.145
H17 0.350 0.223 2.263
H18 -2.440 -1.509 2.268

Bonds of each atom but hydrogen, with their lengths:
C1: C2 1.333, H9 1.076, H10 1.078
C2: C1 1.333, O3 1.355, H11 1.081
O3: C2 1.355, C4 1.429
C4: O3 1.429, C5 1.516, C6 1.500, H12 1.094
C5: C4 1.516, H13 1.088, H14 1.089, H15 1.087
C6: C4 1.500, C7 1.332, H16 1.085
C7: C6 1.332, S8 1.750, H17 1.083
S8: C7 1.750, H18 1.338

Double bonds: C1=C2, C6=C7

SMILES: C=CO[C@H](C)/C=C/S

---

Positions:
N1 3.248 0.631 0.873
C2 2.522 0.422 -0.245
O3 2.973 0.412 -1.373
C4 1.067 0.191 -0.010
C5 0.079 -0.065 -0.994
C6 -1.051 -0.202 -0.263
C7 -2.450 -0.487 -0.672
N8 -3.334 -0.569 0.348
O9 -2.730 -0.632 -1.843
O10 -0.783 -0.043 1.053
N11 0.566 0.206 1.202
H12 4.231 0.806 0.781
H13 2.807 0.641 1.774
H14 0.201 -0.135 -2.057
H15 -3.051 -0.429 1.299
H16 -4.296 -0.749 0.128

Bonds of each atom but hydrogen, with their lengths:
N1: C2 1.349, H12 1.003, H13 1.003
C2: N1 1.349, O3 1.215, C4 1.492
O3: C2 1.215
C4: C2 1.492, C5 1.418, N11 1.312
C5: C4 1.418, C6 1.353, H14 1.072
C6: C5 1.353, C7 1.485, O10 1.352
C7: C6 1.485, N8 1.352, O9 1.213
N8: C7 1.352, H15 1.002, H16 1.003
O9: C7 1.213
O10: C6 1.352, N11 1.380
N11: C4 1.312, O10 1.380

Double bonds: C2=O3, C7=O9
Aromatic bonds: C4:C5, C4:N11, C5:C6, C6:O10, O10:N11

SMILES: NC(=O)c1cc(C(N)=O)on1

---

Positions:
C1 -1.760 1.333 2.670
C2 -0.659 0.793 1.816
O3 0.293 0.167 2.190
O4 -0.878 1.091 0.505
C5 -0.008 0.514 -0.405
C6 0.872 1.188 -1.138
C7 1.490 0.296 -2.173
C8 1.067 -1.118 -1.721
C9 -0.161 -0.931 -0.808
C10 -0.161 -1.906 0.348
O11 -1.142 -2.511 0.705
H12 -2.007 2.349 2.375
H13 -1.463 1.293 3.712
H14 -2.644 0.714 2.519
H15 1.059 2.247 -1.044
H16 1.094 0.537 -3.162
H17 2.574 0.397 -2.229
H18 0.862 -1.788 -2.551
H19 1.873 -1.556 -1.130
H20 -1.110 -1.063 -1.332
H21 0.812 -2.044 0.849

Bonds of each atom but hydrogen, with their lengths:
C1: C2 1.494, H12 1.086, H13 1.084, H14 1.090
C2: C1 1.494, O3 1.199, O4 1.362
O3: C2 1.199
O4: C2 1.362, C5 1.385
C5: O4 1.385, C6 1.329, C9 1.508
C6: C5 1.329, C7 1.500, H15 1.079
C7: C6 1.500, C8 1.544, H16 1.092, H17 1.090
C8: C7 1.544, C9 1.542, H18 1.086, H19 1.091
C9: C5 1.508, C8 1.542, C10 1.512, H20 1.092
C10: C9 1.512, O11 1.207, H21 1.103
O11: C10 1.207

Double bonds: C2=O3, C5=C6, C10=O11

SMILES: CC(=O)OC1=CCC[C@H]1C=O

---

Positions:
C1 1.824 1.372 1.437
C2 0.423 1.029 0.990
O3 -0.552 1.650 1.366
N4 0.356 -0.016 0.106
C5 -0.773 -0.533 -0.556
C6 -0.421 -1.652 -1.483
C7 -2.007 -0.055 -0.354
Cl8 -3.379 -0.700 -1.183
H9 1.767 1.865 2.401
H10 2.264 2.063 0.719
H11 2.464 0.495 1.509
H12 1.228 -0.454 -0.130
H13 0.060 -2.460 -0.930
H14 0.274 -1.306 -2.249
H15 -1.304 -2.047 -1.971
H16 -2.226 0.748 0.324

Bonds of each atom but hydrogen, with their lengths:
C1: C2 1.510, H9 1.084, H10 1.089, H11 1.088
C2: C1 1.510, O3 1.216, N4 1.370
O3: C2 1.216
N4: C2 1.370, C5 1.407, H12 1.004
C5: N4 1.407, C6 1.495, C7 1.339
C6: C5 1.495, H13 1.091, H14 1.091, H15 1.083
C7: C5 1.339, Cl8 1.728, H16 1.074
Cl8: C7 1.728

Double bonds: C2=O3, C5=C7

SMILES: CC(=O)N/C(C)=C/Cl